## Reaction enthalpies from bond strengths (computed, isolated molecules, 298.15 K, bond dissociation enthalpies in kJ/mol, ±2 kJ/mol)

C[Si](C)(C)CC(C(=O)O)C(=O)O + F -> C[Si](C)(C)CF + O=C(O)CC(=O)O; broken C-C in C[Si](C)(C)CC(C(=O)O)C(=O)O 333, F-H in F 570; formed C-F in C[Si](C)(C)CF 439, C-H in O=C(O)CC(=O)O 390; ΔH 903 - 829 = 74 kJ/mol

C[Si](C)(C)CC(C=O)C(=O)O + BrBr -> O=C(O)Br + C[Si](C)(C)CC(Br)C=O; broken C-C in C[Si](C)(C)CC(C=O)C(=O)O 316, Br-Br in BrBr 192; formed C-Br in O=C(O)Br 288, C-Br in C[Si](C)(C)CC(Br)C=O 235; ΔH 508 - 523 = -15 kJ/mol